**Computed conformers of C[C@H]1C[C@H]2CCN[C@@]2(C#C[C@H]2CCCS2)[C@H]1[C@H](C)c1nnn[nH]1 (isolated molecules, atoms numbered as in the SMILES, hydrogens last, machine-learned potential, ±0.4 kJ/mol)**

conformer: shape | ΔE (kJ/mol)
- 1: C8-C16-C17-C18 -159°; C16-C17-C19-N20 139°; hydrogen bond N23-H···N7 1.84 Å | 0.0
- 2: C8-C16-C17-C18 -158°; C16-C17-C19-N20 137°; hydrogen bond N23-H···N7 1.85 Å | 0.5
- 3: C8-C16-C17-C18 -160°; C16-C17-C19-N20 103°; hydrogen bond N23-H···N7 2.08 Å | 2.0
- 4: C8-C16-C17-C18 -59°; C16-C17-C19-N20 -115° | 3.5
- 5: C8-C16-C17-C18 -59°; C16-C17-C19-N20 -120° | 7.4